Calculated conformers (gas phase, atoms numbered as in the SMILES, hydrogens last, ±0.1 kcal/mol)

CC(=O)O/C=C/C(=O)OCC#N

conformer	shape	energy above the lowest (kcal/mol)
1	C1-C2-O4-C5 180°; C2-O4-C5-C6 -180°; C5-C6-C7-O8 0°; C6-C7-O9-C10 -180°; C7-O9-C10-C11 -180°	0.00
2	C1-C2-O4-C5 179°; C2-O4-C5-C6 179°; C5-C6-C7-O8 1°; C6-C7-O9-C10 179°; C7-O9-C10-C11 -79°	0.06
3	C1-C2-O4-C5 178°; C2-O4-C5-C6 177°; C5-C6-C7-O8 -180°; C6-C7-O9-C10 -178°; C7-O9-C10-C11 77°	0.31

CC(=O)O/C=C\C(=O)OCC#N

conformer	shape	energy above the lowest (kcal/mol)
1	C1-C2-O4-C5 -178°; C2-O4-C5-C6 179°; C5-C6-C7-O8 3°; C6-C7-O9-C10 179°; C7-O9-C10-C11 -79°	0.00
2	C1-C2-O4-C5 179°; C2-O4-C5-C6 178°; C5-C6-C7-O8 0°; C6-C7-O9-C10 180°; C7-O9-C10-C11 -179°	0.10
3	C1-C2-O4-C5 -178°; C2-O4-C5-C6 -178°; C5-C6-C7-O8 -179°; C6-C7-O9-C10 180°; C7-O9-C10-C11 -179°	0.18
4	C1-C2-O4-C5 -178°; C2-O4-C5-C6 180°; C5-C6-C7-O8 -175°; C6-C7-O9-C10 -179°; C7-O9-C10-C11 79°	0.88
5	C1-C2-O4-C5 177°; C2-O4-C5-C6 179°; C5-C6-C7-O8 172°; C6-C7-O9-C10 179°; C7-O9-C10-C11 -81°	0.90

N#C[C@H]1N[C@H]1O

conformer	shape	energy above the lowest (kcal/mol)
1	N4-C5-O6-H10 26°	0.00
2	N4-C5-O6-H10 147°	1.41
3	N4-C5-O6-H10 -90°	1.79

N#C[C@H]1N[C@@H]1O

conformer	shape	energy above the lowest (kcal/mol)
1	N4-C5-O6-H10 -6°	0.00
2	N4-C5-O6-H10 95°	1.77

CS(=O)(=O)NCc1ccccc1

conformer	shape	energy above the lowest (kcal/mol)
1	C1-S2-N5-C6 95°; S2-N5-C6-C7 -75°; N5-C6-C7-C8 112°	0.00
2	C1-S2-N5-C6 79°; S2-N5-C6-C7 -70°; N5-C6-C7-C8 -70°	0.86
3	C1-S2-N5-C6 100°; S2-N5-C6-C7 101°; N5-C6-C7-C8 -70°	0.95
4	C1-S2-N5-C6 -96°; S2-N5-C6-C7 174°; N5-C6-C7-C8 -63°	1.48
5	C1-S2-N5-C6 66°; S2-N5-C6-C7 156°; N5-C6-C7-C8 -59°	1.48

COCCC(=O)C(=O)CC=O

conformer	shape	energy above the lowest (kcal/mol)
1	C1-O2-C3-C4 175°; O2-C3-C4-C5 -38°; C3-C4-C5-O6 136°; C4-C5-C7-O8 -35°; C5-C7-C9-C10 -60°	0.00
2	C1-O2-C3-C4 -177°; O2-C3-C4-C5 49°; C3-C4-C5-O6 88°; C4-C5-C7-O8 -39°; C5-C7-C9-C10 -56°	0.69
3	C1-O2-C3-C4 173°; O2-C3-C4-C5 -71°; C3-C4-C5-O6 -20°; C4-C5-C7-O8 -17°; C5-C7-C9-C10 -68°	0.89
4	C1-O2-C3-C4 173°; O2-C3-C4-C5 -63°; C3-C4-C5-O6 113°; C4-C5-C7-O8 -26°; C5-C7-C9-C10 -77°	0.90
5	C1-O2-C3-C4 179°; O2-C3-C4-C5 -180°; C3-C4-C5-O6 0°; C4-C5-C7-O8 22°; C5-C7-C9-C10 67°	1.10